Conformers, computed (isolated molecules, atoms numbered as in the SMILES, hydrogens last, ±0.4 kJ/mol):

**NS(=O)(=O)[C@@H]1C[C@@H](Cl)C1**

conformer	shape	energy above the lowest (kJ/mol)
1	H10-N1-S2-O3 128°; N1-S2-C5-C6 170°	0.00
2	H10-N1-S2-O3 0°; N1-S2-C5-C6 171°	3.22
3	H10-N1-S2-O3 129°; N1-S2-C5-C6 51°	3.39
4	H10-N1-S2-O3 -4°; N1-S2-C5-C6 53°	5.88
5	H10-N1-S2-O3 178°; N1-S2-C5-C6 -70°	8.82

**O=C[C@H]1C(=O)NC(=O)[C@H]1Oc1ccccc1**

conformer	shape	energy above the lowest (kJ/mol)
1	O1-C2-C3-C4 150°; C7-C9-O10-C11 -94°; C9-O10-C11-C12 -155°	0.00
2	O1-C2-C3-C4 -19°; C7-C9-O10-C11 -92°; C9-O10-C11-C12 -157°	2.43
3	O1-C2-C3-C4 -16°; C7-C9-O10-C11 -165°; C9-O10-C11-C12 179°	3.02
4	O1-C2-C3-C4 -18°; C7-C9-O10-C11 -77°; C9-O10-C11-C12 -50°	9.38